Calculated bond lengths and angles (isolated molecules, atoms numbered as in the SMILES, hydrogens last)

**CC(C)[C@@H]1CC[C@@H](Br)C1**

bond: length (Å)
C1-C2: 1.524
C2-C3: 1.525
C2-C4: 1.527
C4-C5: 1.552
C5-C6: 1.539
C6-C7: 1.518
C7-Br8: 1.966
C7-C9: 1.517
C9-C4: 1.536
C1-H10: 1.089
C1-H11: 1.090
C1-H12: 1.092
C2-H13: 1.097
C3-H14: 1.092
C3-H15: 1.090
C3-H16: 1.089
C4-H17: 1.094
C5-H18: 1.090
C5-H19: 1.088
C6-H20: 1.087
C6-H21: 1.093
C7-H22: 1.085
C9-H23: 1.096
C9-H24: 1.087

angle: value (degrees)
C1-C2-C3: 109.9
C1-C2-C4: 110.9
C3-C2-C4: 111.4
C2-C4-C5: 113.9
C2-C4-C9: 113.8
C5-C4-C9: 104.6
C4-C5-C6: 106.5
C5-C6-C7: 104.7
C6-C7-Br8: 110.0
C6-C7-C9: 103.2
Br8-C7-C9: 109.8
C7-C9-C4: 104.7

**CC(C)[C@@H]1CC[C@H](Br)C1**

bond: length (Å)
C1-C2: 1.524
C2-C3: 1.524
C2-C4: 1.529
C4-C5: 1.540
C5-C6: 1.525
C6-C7: 1.519
C7-Br8: 1.968
C7-C9: 1.528
C9-C4: 1.553
C1-H10: 1.090
C1-H11: 1.092
C1-H12: 1.089
C2-H13: 1.096
C3-H14: 1.090
C3-H15: 1.089
C3-H16: 1.092
C4-H17: 1.095
C5-H18: 1.088
C5-H19: 1.092
C6-H20: 1.087
C6-H21: 1.095
C7-H22: 1.084
C9-H23: 1.088
C9-H24: 1.091

angle: value (degrees)
C1-C2-C3: 109.7
C1-C2-C4: 111.3
C3-C2-C4: 111.1
C2-C4-C5: 113.9
C2-C4-C9: 113.5
C5-C4-C9: 105.0
C4-C5-C6: 104.4
C5-C6-C7: 103.1
C6-C7-Br8: 109.5
C6-C7-C9: 104.5
Br8-C7-C9: 110.4
C7-C9-C4: 106.4

**CC(C)[C@@H]1CC[C@@H](C(=O)O)C1**

bond: length (Å)
C1-C2: 1.525
C2-C3: 1.525
C2-C4: 1.525
C4-C5: 1.529
C5-C6: 1.529
C6-C7: 1.560
C7-C8: 1.502
C8=O9: 1.204
C8-O10: 1.352
C7-C11: 1.535
C11-C4: 1.531
C1-H12: 1.089
C1-H13: 1.090
C1-H14: 1.092
C2-H15: 1.097
C3-H16: 1.089
C3-H17: 1.090
C3-H18: 1.092
C4-H19: 1.097
C5-H20: 1.089
C5-H21: 1.094
C6-H22: 1.087
C6-H23: 1.091
C7-H24: 1.089
O10-H25: 0.966
C11-H26: 1.093
C11-H27: 1.087

angle: value (degrees)
C1-C2-C3: 110.1
C1-C2-C4: 111.4
C3-C2-C4: 111.2
C2-C4-C5: 115.2
C2-C4-C11: 114.4
C5-C4-C11: 102.0
C4-C5-C6: 104.0
C5-C6-C7: 104.9
C6-C7-C8: 109.1
C6-C7-C11: 105.7
C8-C7-C11: 112.4
C7-C8-O9: 126.4
C7-C8-O10: 111.5
O9-C8-O10: 122.1

**CC(C)[C@@H]1CC[C@H](C(=O)O)C1**

bond: length (Å)
C1-C2: 1.524
C2-C3: 1.525
C2-C4: 1.525
C4-C5: 1.530
C5-C6: 1.523
C6-C7: 1.549
C7-C8: 1.505
C8=O9: 1.204
C8-O10: 1.352
C7-C11: 1.541
C11-C4: 1.543
C1-H12: 1.090
C1-H13: 1.089
C1-H14: 1.092
C2-H15: 1.096
C3-H16: 1.092
C3-H17: 1.089
C3-H18: 1.090
C4-H19: 1.097
C5-H20: 1.094
C5-H21: 1.089
C6-H22: 1.089
C6-H23: 1.091
C7-H24: 1.088
O10-H25: 0.966
C11-H26: 1.088
C11-H27: 1.090

angle: value (degrees)
C1-C2-C3: 110.2
C1-C2-C4: 111.6
C3-C2-C4: 111.0
C2-C4-C5: 115.1
C2-C4-C11: 113.4
C5-C4-C11: 103.4
C4-C5-C6: 103.2
C5-C6-C7: 103.6
C6-C7-C8: 108.3
C6-C7-C11: 105.0
C8-C7-C11: 112.2
C7-C8-O9: 126.5
C7-C8-O10: 111.5
O9-C8-O10: 121.9

**CC(C)[C@@H]1CC[C@@H](C(C)(C)C)C1**

bond: length (Å)
C1-C2: 1.524
C2-C3: 1.525
C2-C4: 1.526
C4-C5: 1.531
C5-C6: 1.524
C6-C7: 1.535
C7-C8: 1.540
C8-C9: 1.529
C8-C10: 1.529
C8-C11: 1.529
C7-C12: 1.550
C12-C4: 1.544
C1-H13: 1.089
C1-H14: 1.090
C1-H15: 1.092
C2-H16: 1.097
C3-H17: 1.089
C3-H18: 1.092
C3-H19: 1.090
C4-H20: 1.097
C5-H21: 1.095
C5-H22: 1.089
C6-H23: 1.089
C6-H24: 1.093
C7-H25: 1.096
C9-H26: 1.090
C9-H27: 1.092
C9-H28: 1.091
C10-H29: 1.090
C10-H30: 1.091
C10-H31: 1.092
C11-H32: 1.091
C11-H33: 1.090
C11-H34: 1.090
C12-H35: 1.092
C12-H36: 1.089

angle: value (degrees)
C1-C2-C3: 110.1
C1-C2-C4: 111.6
C3-C2-C4: 111.1
C2-C4-C5: 115.1
C2-C4-C12: 113.9
C5-C4-C12: 103.7
C4-C5-C6: 103.2
C5-C6-C7: 103.4
C6-C7-C8: 116.2
C6-C7-C12: 104.5
C8-C7-C12: 115.7
C7-C8-C9: 109.0
C7-C8-C10: 108.9
C7-C8-C11: 112.5